Reaction thermochemistry, computed (gas phase, 298.15 K, ±0.04 eV):

| reaction | heat of reaction (eV) |
| --- | --- |
| CS(=O)(=O)c1ccc2cc[nH]c2c1 + ClCl = CS(=O)(=O)c1ccc2c(Cl)c[nH]c2c1 + Cl | -1.156 |
| CS(=O)(=O)c1ccc2cc[nH]c2c1 + O[N+](=O)[O-] = CS(=O)(=O)c1cc2[nH]ccc2cc1[N+](=O)[O-] + O | -1.044 |
| CSc1c[nH]c2cc(-c3ccccc3)ccc12 + ClCl = CSc1c[nH]c2cc(-c3ccccc3)cc(Cl)c12 + Cl | -1.227 |
| CSc1c[nH]c2cc(-c3ccccc3)ccc12 + O[N+](=O)[O-] = CSc1c[nH]c2c([N+](=O)[O-])c(-c3ccccc3)ccc12 + O | -1.225 |
| CSc1c[nH]c2cc(C#N)ccc12 + O[N+](=O)[O-] = CSc1c[nH]c2cc(C#N)cc([N+](=O)[O-])c12 + O | -1.042 |
| CSc1c[nH]c2cc(C#N)ccc12 + OO = CS(=O)c1c[nH]c2cc(C#N)ccc12 + O | -2.144 |
| CSc1c[nH]c2cc(C(C)=O)ccc12 + C = CC=O + CSc1c[nH]c2cc(C)ccc12 | 0.503 |
| CSc1c[nH]c2cc(C(C)=O)ccc12 + O = CSc1c[nH]c2cc(C(C)(O)O)ccc12 | -0.096 |